**Bond dissociation enthalpies of COS(=O)(=O)c1cccc(C(F)F)c1 (computed, gas phase, 298.15 K, from a machine-learned potential, ±2 kJ/mol)**

bond: radicals formed, bond dissociation enthalpy (kJ/mol)
- O-S: C[O] + O=[S](=O)c1cccc(C(F)F)c1, 338
- C-O: [CH3] + [O]S(=O)(=O)c1cccc(C(F)F)c1, 366
- C-S: CO[S](=O)=O + FC(F)c1c[c]ccc1, 370
- C-H: COS(=O)(=O)c1cccc([C](F)F)c1 + [H], 392
- C-H: [CH2]OS(=O)(=O)c1cccc(C(F)F)c1 + [H], 421
- C-C: COS(=O)(=O)c1c[c]ccc1 + F[CH]F, 442
- C-F: COS(=O)(=O)c1cccc([CH]F)c1 + [F], 449
- C-H: COS(=O)(=O)c1c[c]cc(C(F)F)c1 + [H], 476
- C-H: COS(=O)(=O)c1cc[c]c(C(F)F)c1 + [H], 477
- C-H: COS(=O)(=O)c1[c]c(C(F)F)ccc1 + [H], 483
- C-H: COS(=O)(=O)c1[c]ccc(C(F)F)c1 + [H], 483